# Computed bonds broken and formed (gas phase, 298.15 K, bond dissociation enthalpies in kcal/mol, machine-learned potential, ±0.5 kcal/mol)

NCc1coc(C(F)(F)F)n1 + ammonia (N) -> Nc1coc(C(F)(F)F)n1 + methylamine (CN)
Broken: C-C in NCc1coc(C(F)(F)F)n1 104.7, N-H in ammonia (N) 107.2
Formed: C-N in Nc1coc(C(F)(F)F)n1 111.3, C-H in methylamine (CN) 92.7
ΔH = 211.9 - 204.0 = 7.9 kcal/mol

NCOC(=O)C(O)Cl + hydrogen chloride (Cl) -> O=C(Cl)C(O)Cl + NCO
Broken: C-O in NCOC(=O)C(O)Cl 102.4, Cl-H in hydrogen chloride (Cl) 103.0
Formed: C-Cl in O=C(Cl)C(O)Cl 84.3, O-H in NCO 104.7
ΔH = 205.4 - 189.0 = 16.4 kcal/mol

Cc1ccc(C(=N)C[N+](=O)[O-])cc1 + hydrogen peroxide (OO) -> O=[N+]([O-])CO + Cc1ccc(C(=N)O)cc1
Broken: C-C in Cc1ccc(C(=N)C[N+](=O)[O-])cc1 85.7, O-O in hydrogen peroxide (OO) 50.1
Formed: C-O in O=[N+]([O-])CO 96.5, C-O in Cc1ccc(C(=N)O)cc1 106.7
ΔH = 135.8 - 203.2 = -67.4 kcal/mol